Interaction energies (computed, gas phase, molecules kept rigid in the shapes that they have in contact, zero with the same shapes far apart, machine-learned potential, ±0.1 kcal/mol)

**CS/C=C/C#N and fluorobenzene (Fc1ccccc1), C···C**

distance (Å)  energy (kcal/mol)
3.08          -4.0
3.28          -5.9
3.48          -6.3
3.68          -6.1
3.88          -5.5
4.18          -4.5
4.48          -3.6
4.98          -2.4
5.48          -1.6
6.48          -0.8
7.48          -0.5
9.48          -0.2

**fluorobenzene (Fc1ccccc1) and glyoxal (O=CC=O), C···C**

distance (Å)  energy (kcal/mol)
2.81          -1.6
3.01          -3.7
3.21          -4.1
3.41          -3.9
3.61          -3.4
3.91          -2.5
4.21          -1.9
4.71          -1.1
5.21          -0.6
6.21          -0.3
7.21          -0.1
9.21          0.0

**C=C/C=C/CCl and acetamide (CC(N)=O), Cl···N**

distance (Å)  energy (kcal/mol)
3.07          -4.5
3.27          -6.1
3.47          -6.4
3.67          -6.2
3.87          -5.7
4.17          -4.9
4.47          -4.1
4.97          -2.9
5.47          -2.1
6.47          -1.0
7.47          -0.5
9.47          -0.2

**O=C(S)CF and acetonitrile (CC#N), O···C**

distance (Å)  energy (kcal/mol)
2.65          -3.2
2.85          -5.4
3.05          -5.9
3.25          -5.6
3.45          -5.0
3.75          -4.0
4.05          -3.2
4.55          -2.1
5.05          -1.5
6.05          -0.7
7.05          -0.4
9.05          -0.2

**CO/C=C/P and fluoromethane (CF), C···C**

distance (Å)  energy (kcal/mol)
3.10          -1.3
3.30          -2.7
3.50          -3.0
3.70          -2.8
3.90          -2.4
4.20          -1.9
4.50          -1.4
5.00          -0.9
5.50          -0.5
6.50          -0.3
7.50          -0.1
9.50          -0.1

**tetramethylammonium (C[N+](C)(C)C) and carbon disulfide (S=C=S), C···S**

distance (Å)  energy (kcal/mol)
3.61          -3.4
3.81          -4.7
4.01          -4.9
4.21          -4.7
4.41          -4.3
4.71          -3.6
5.01          -2.9
5.51          -2.0
6.01          -1.4
7.01          -0.8
8.01          -0.4
10.01         -0.2